A relaxed molecule, calculated positions (Å). Atoms in the order of the SMILES, hydrogens last

atom,x (Å),y (Å),z (Å)
C1,0.18,-1.63,-1.05
C2,-0.34,-0.33,-0.49
C3,0.25,0.89,-1.18
O4,0.42,1.04,-2.36
N5,0.55,1.83,-0.21
C6,0.34,1.41,1.09
O7,0.49,2.06,2.08
C8,-0.03,-0.08,1.00
C9,-1.12,-0.43,1.90
N10,-2.01,-0.74,2.58
H11,1.26,-1.72,-0.88
H12,-0.31,-2.48,-0.58
H13,0.00,-1.68,-2.12
H14,-1.42,-0.26,-0.64
H15,0.88,2.75,-0.43
H16,0.86,-0.64,1.30

Bonds of each atom but hydrogen, with their lengths:
C1: C2 1.51, H11 1.10, H12 1.09, H13 1.09
C2: C1 1.51, C3 1.52, C8 1.54, H14 1.09
C3: C2 1.52, O4 1.20, N5 1.38
O4: C3 1.20
N5: C3 1.38, C6 1.38, H15 1.00
C6: N5 1.38, O7 1.19, C8 1.54
O7: C6 1.19
C8: C2 1.54, C6 1.54, C9 1.46, H16 1.09
C9: C8 1.46, N10 1.16
N10: C9 1.16

Double bonds: C3=O4, C6=O7
Triple bond: C9#N10

SMILES: C[C@@H]1C(=O)NC(=O)[C@H]1C#N